Computed conformers (isolated molecules, atoms numbered as in the SMILES, hydrogens last, from a machine-learned potential, ±0.4 kJ/mol):

C=C[C@]1(/C=N\O)CC[C@](/C=N\O)(CN)CS1

conformer: shape | ΔE (kJ/mol)
1: C1-C2-C3-C4 -98°; C2-C3-C4-N5 -57°; C4-N5-O6-H21 180°; C8-C9-C10-N11 -63°; C10-N11-O12-H27 180°; C2 on C3 axial; C4 on C3 equatorial; C10 on C9 axial; C13 on C9 equatorial | 0.0
2: C1-C2-C3-C4 -95°; C2-C3-C4-N5 -57°; C4-N5-O6-H21 179°; C8-C9-C10-N11 174°; C10-N11-O12-H27 -178°; C2 on C3 axial; C4 on C3 equatorial; C10 on C9 axial; C13 on C9 equatorial | 7.2
3: C1-C2-C3-C4 106°; C2-C3-C4-N5 54°; C4-N5-O6-H21 178°; C8-C9-C10-N11 -36°; C10-N11-O12-H27 178°; C2 on C3 axial; C4 on C3 equatorial; C10 on C9 axial; C13 on C9 equatorial | 8.5
4: C1-C2-C3-C4 -101°; C2-C3-C4-N5 -173°; C4-N5-O6-H21 -177°; C8-C9-C10-N11 -177°; C10-N11-O12-H27 -179°; C2 on C3 axial; C4 on C3 equatorial; C10 on C9 axial; C13 on C9 equatorial | 11.4
5: C1-C2-C3-C4 107°; C2-C3-C4-N5 54°; C4-N5-O6-H21 178°; C8-C9-C10-N11 -39°; C10-N11-O12-H27 177°; C2 on C3 axial; C4 on C3 equatorial; C10 on C9 axial; C13 on C9 equatorial | 11.8

CC(C)(C)NS(=O)(=O)c1cn[nH]n1

1: C1-C2-N5-S6 78°; C2-N5-S6-O7 -171°; N5-S6-C9-C10 -134° | 0.0
2: C1-C2-N5-S6 -68°; C2-N5-S6-O7 14°; N5-S6-C9-C10 -100° | 3.4

NC(=O)[C@H](O)c1cncc(CCO)c1

1: H15-N1-C2-O3 167°; N1-C2-C4-O5 174°; C2-C4-O5-H18 11°; C2-C4-C6-C7 -100°; C9-C10-C11-C12 -96°; hydrogen bond O5-H···O3 1.95 Å | 0.0
2: H15-N1-C2-O3 6°; N1-C2-C4-O5 174°; C2-C4-O5-H18 10°; C2-C4-C6-C7 -99°; C9-C10-C11-C12 -95°; hydrogen bond O5-H···O3 1.95 Å | 2.9
3: H15-N1-C2-O3 5°; N1-C2-C4-O5 174°; C2-C4-O5-H18 10°; C2-C4-C6-C7 -99°; C9-C10-C11-C12 -97°; hydrogen bond O5-H···O3 1.94 Å | 4.1
4: H15-N1-C2-O3 7°; N1-C2-C4-O5 174°; C2-C4-O5-H18 10°; C2-C4-C6-C7 70°; C9-C10-C11-C12 94°; hydrogen bond O5-H···O3 1.96 Å | 5.1